# Bond dissociation enthalpies, computed (gas phase, 298.15 K, ±2 kJ/mol)

## Cc1cnc(CO)nc1

bond: radicals formed; bond dissociation enthalpy (kJ/mol)
C-C: [CH3] + OCc1nc[c]cn1; 443.7
C-C: Cc1cn[c]nc1 + [CH2]O; 419.9
C-O: [CH2]c1ncc(C)cn1 + [OH]; 358.3
C-H: [CH2]c1cnc(CO)nc1 + [H]; 379.1
C-H: Cc1[c]nc(CO)nc1 + [H]; 444.3
C-H: Cc1cnc([CH]O)nc1 + [H]; 336.0
O-H: Cc1cnc(C[O])nc1 + [H]; 456.7

## Cc1cnc(Cc2ccccc2)nc1

C-C: [CH3] + [c]1cnc(Cc2ccccc2)nc1; 441.1
C-C: Cc1cn[c]nc1 + [CH2]c1ccccc1; 376.8
C-C: [CH2]c1ncc(C)cn1 + [c]1ccccc1; 389.1
C-H: [CH2]c1cnc(Cc2ccccc2)nc1 + [H]; 377.7
C-H: Cc1[c]nc(Cc2ccccc2)nc1 + [H]; 442.5
C-H: Cc1cnc([CH]c2ccccc2)nc1 + [H]; 344.6
C-H: Cc1cnc(Cc2[c]cccc2)nc1 + [H]; 472.9
C-H: Cc1cnc(Cc2c[c]ccc2)nc1 + [H]; 470.5
C-H: Cc1cnc(Cc2cc[c]cc2)nc1 + [H]; 471.9